Bond lengths and angles, computed (isolated molecules, atoms numbered as in the SMILES, hydrogens last)

C=COS(C)(=O)=O

bond: length (Å)
- C1=C2: 1.323
- C2-O3: 1.393
- O3-S4: 1.601
- S4-C5: 1.752
- S4=O6: 1.420
- S4=O7: 1.425

angle: value (degrees)
- C1-C2-O3: 119.6
- C2-O3-S4: 117.1
- O3-S4-C5: 97.0
- O3-S4-O6: 108.9
- O3-S4-O7: 108.6
- C5-S4-O6: 109.5
- C5-S4-O7: 110.4
- O6-S4-O7: 119.9

C#C[C@H]1S[C@]1(N)C#C[C@]1(NNC(F)(F)F)CC[C@H](Cl)N1

bond: length (Å)
- C1#C2: 1.206
- C2-C3: 1.438
- C3-S4: 1.827
- S4-C5: 1.876
- C5-N6: 1.411
- C5-C7: 1.442
- C7#C8: 1.206
- C8-C9: 1.467
- C9-N10: 1.460
- N10-N11: 1.409
- N11-C12: 1.403
- C12-F13: 1.325
- C12-F14: 1.333
- C12-F15: 1.347
- C9-C16: 1.546
- C16-C17: 1.527
- C17-C18: 1.516
- C18-Cl19: 1.844
- C18-N20: 1.419
- C5-C3: 1.492
- N20-C9: 1.477

angle: value (degrees)
- C1-C2-C3: 178.9
- C2-C3-S4: 118.0
- C2-C3-C5: 118.4
- S4-C3-C5: 68.0
- C3-S4-C5: 47.5
- S4-C5-N6: 121.3
- S4-C5-C7: 113.0
- S4-C5-C3: 64.5
- N6-C5-C7: 114.0
- N6-C5-C3: 118.4
- C7-C5-C3: 117.0
- C5-C7-C8: 179.1
- C7-C8-C9: 177.3
- C8-C9-N10: 106.3